# Effects of one substituent, computed (gas phase, 298.15 K, ±2 kJ/mol)

## Bond dissociation enthalpy

{"substituent": "cyanomethyl", "molecule": "CS(=O)(=O)CC(O)CC#N", "product": "CS(=O)(=O)CC([O])CC#N + [H]", "bond_dissociation_enthalpy_kj_per_mol": 463}
{"substituent": "trifluoromethoxy", "molecule": "CS(=O)(=O)CC(O)OC(F)(F)F", "product": "CS(=O)(=O)CC([O])OC(F)(F)F + [H]", "bond_dissociation_enthalpy_kj_per_mol": 463}
{"substituent": "H", "molecule": "CS(=O)(=O)CCO", "product": "CS(=O)(=O)CC[O] + [H]", "bond_dissociation_enthalpy_kj_per_mol": 447}
{"substituent": "vinyl", "molecule": "C=CC(O)CS(C)(=O)=O", "product": "C=CC([O])CS(C)(=O)=O + [H]", "bond_dissociation_enthalpy_kj_per_mol": 457}
{"substituent": "trifluoromethyl", "molecule": "CS(=O)(=O)CC(O)C(F)(F)F", "product": "CS(=O)(=O)CC([O])C(F)(F)F + [H]", "bond_dissociation_enthalpy_kj_per_mol": 459}
{"substituent": "chloromethyl", "molecule": "CS(=O)(=O)CC(O)CCl", "product": "CS(=O)(=O)CC([O])CCl + [H]", "bond_dissociation_enthalpy_kj_per_mol": 463}
{"substituent": "bromo", "molecule": "CS(=O)(=O)CC(O)Br", "product": "CS(=O)(=O)CC([O])Br + [H]", "bond_dissociation_enthalpy_kj_per_mol": 455}
{"substituent": "trimethylsilyl", "molecule": "C[Si](C)(C)C(O)CS(C)(=O)=O", "product": "C[Si](C)(C)C([O])CS(C)(=O)=O + [H]", "bond_dissociation_enthalpy_kj_per_mol": 401}
{"substituent": "methoxymethyl", "molecule": "COCC(O)CS(C)(=O)=O", "product": "COCC([O])CS(C)(=O)=O + [H]", "bond_dissociation_enthalpy_kj_per_mol": 455}
{"substituent": "4-fluorophenyl", "molecule": "CS(=O)(=O)CC(O)c1ccc(F)cc1", "product": "CS(=O)(=O)CC([O])c1ccc(F)cc1 + [H]", "bond_dissociation_enthalpy_kj_per_mol": 457}
{"substituent": "benzyl", "molecule": "CS(=O)(=O)CC(O)Cc1ccccc1", "product": "CS(=O)(=O)CC([O])Cc1ccccc1 + [H]", "bond_dissociation_enthalpy_kj_per_mol": 455}
{"substituent": "cyano", "molecule": "CS(=O)(=O)CC(O)C#N", "product": "CS(=O)(=O)CC([O])C#N + [H]", "bond_dissociation_enthalpy_kj_per_mol": 465}

## Oxime formation with NO

{"substituent": "aminomethyl", "molecule": "CP(C)(=O)CC(=O)CCN", "product": "CP(C)(=O)CC(CCN)=NO + O", "reaction_enthalpy_kj_per_mol": -46}
{"substituent": "hydroxymethyl", "molecule": "CP(C)(=O)CC(=O)CCO", "product": "CP(C)(=O)CC(CCO)=NO + O", "reaction_enthalpy_kj_per_mol": -43}
{"substituent": "benzyl", "molecule": "CP(C)(=O)CC(=O)CCc1ccccc1", "product": "CP(C)(=O)CC(CCc1ccccc1)=NO + O", "reaction_enthalpy_kj_per_mol": -38}
{"substituent": "methoxy", "molecule": "COCC(=O)CP(C)(C)=O", "product": "COCC(CP(C)(C)=O)=NO + O", "reaction_enthalpy_kj_per_mol": -50}
{"substituent": "nitro", "molecule": "CP(C)(=O)CC(=O)C[N+](=O)[O-]", "product": "CP(C)(=O)CC(C[N+](=O)[O-])=NO + O", "reaction_enthalpy_kj_per_mol": -59}
{"substituent": "H", "molecule": "CC(=O)CP(C)(C)=O", "product": "CC(CP(C)(C)=O)=NO + O", "reaction_enthalpy_kj_per_mol": -47}
{"substituent": "trifluoromethyl", "molecule": "CP(C)(=O)CC(=O)CC(F)(F)F", "product": "CP(C)(=O)CC(CC(F)(F)F)=NO + O", "reaction_enthalpy_kj_per_mol": -54}
{"substituent": "acetamido", "molecule": "CC(=O)NCC(=O)CP(C)(C)=O", "product": "CC(=O)NCC(CP(C)(C)=O)=NO + O", "reaction_enthalpy_kj_per_mol": -44}

## Proton affinity

{"substituent": "mercapto", "molecule": "Sc1ccncc1S", "product": "Sc1cc[nH+]cc1S", "proton_affinity_kj_per_mol": 934}
{"substituent": "carboxy", "molecule": "O=C(O)c1cnccc1S", "product": "O=C(O)c1c[nH+]ccc1S", "proton_affinity_kj_per_mol": 929}
{"substituent": "H", "molecule": "Sc1ccncc1", "product": "Sc1cc[nH+]cc1", "proton_affinity_kj_per_mol": 941}
{"substituent": "carbamoyl", "molecule": "NC(=O)c1cnccc1S", "product": "NC(=O)c1c[nH+]ccc1S", "proton_affinity_kj_per_mol": 931}
{"substituent": "methyl", "molecule": "Cc1cnccc1S", "product": "Cc1c[nH+]ccc1S", "proton_affinity_kj_per_mol": 956}
{"substituent": "isopropyl", "molecule": "CC(C)c1cnccc1S", "product": "CC(C)c1c[nH+]ccc1S", "proton_affinity_kj_per_mol": 961}
{"substituent": "phenyl", "molecule": "Sc1ccncc1-c1ccccc1", "product": "Sc1cc[nH+]cc1-c1ccccc1", "proton_affinity_kj_per_mol": 959}
{"substituent": "fluoro", "molecule": "Fc1cnccc1S", "product": "Fc1c[nH+]ccc1S", "proton_affinity_kj_per_mol": 918}
{"substituent": "cyclopropyl", "molecule": "Sc1ccncc1C1CC1", "product": "Sc1cc[nH+]cc1C1CC1", "proton_affinity_kj_per_mol": 959}
{"substituent": "hydroxy", "molecule": "Oc1cnccc1S", "product": "Oc1c[nH+]ccc1S", "proton_affinity_kj_per_mol": 939}
{"substituent": "cyano", "molecule": "N#Cc1cnccc1S", "product": "N#Cc1c[nH+]ccc1S", "proton_affinity_kj_per_mol": 894}
{"substituent": "ethynyl", "molecule": "C#Cc1cnccc1S", "product": "C#Cc1c[nH+]ccc1S", "proton_affinity_kj_per_mol": 936}